**Proton affinities of CC#CCC(=O)C=C(O)[SiH3] (computed, isolated molecules, 298.15 K, from a machine-learned potential, ±0.5 kcal/mol)**

ion formed	atom	proton affinity (kcal/mol)
CC#CCC(=[OH+])C=C(O)[SiH3]	O	208.4